Conformers, computed (isolated molecules, atoms numbered as in the SMILES, hydrogens last, ±0.1 kcal/mol):

**CS(=O)(=O)CC(=O)/N=C/F**

conformer	shape	ΔE (kcal/mol)
1	C1-S2-C5-C6 73°; S2-C5-C6-O7 -80°; C5-C6-N8-C9 -103°	0.00
2	C1-S2-C5-C6 87°; S2-C5-C6-O7 125°; C5-C6-N8-C9 124°	1.86
3	C1-S2-C5-C6 153°; S2-C5-C6-O7 -118°; C5-C6-N8-C9 -106°	3.25
4	C1-S2-C5-C6 167°; S2-C5-C6-O7 92°; C5-C6-N8-C9 109°	3.45

**CS(=O)(=O)CC(=O)/N=C/O**

conformer	shape	ΔE (kcal/mol)
1	C1-S2-C5-C6 -74°; S2-C5-C6-O7 80°; C5-C6-N8-C9 124°; N8-C9-O10-H17 -1°	0.00
2	C1-S2-C5-C6 69°; S2-C5-C6-O7 -74°; C5-C6-N8-C9 156°; N8-C9-O10-H17 -2°	1.37
3	C1-S2-C5-C6 86°; S2-C5-C6-O7 119°; C5-C6-N8-C9 143°; N8-C9-O10-H17 -3°	1.58
4	C1-S2-C5-C6 80°; S2-C5-C6-O7 109°; C5-C6-N8-C9 -159°; N8-C9-O10-H17 2°	2.46
5	C1-S2-C5-C6 -154°; S2-C5-C6-O7 120°; C5-C6-N8-C9 128°; N8-C9-O10-H17 0°	2.85

**CS(=O)(=O)CC(=O)/N=C/[SiH3]**

conformer	shape	ΔE (kcal/mol)
1	C1-S2-C5-C6 -71°; S2-C5-C6-O7 81°; C5-C6-N8-C9 110°	0.00
2	C1-S2-C5-C6 79°; S2-C5-C6-O7 105°; C5-C6-N8-C9 -142°	2.97
3	C1-S2-C5-C6 -157°; S2-C5-C6-O7 120°; C5-C6-N8-C9 109°	2.99

**CS(=O)(=O)CC(=O)/N=C\[SiH3]**

conformer	shape	ΔE (kcal/mol)
1	C1-S2-C5-C6 69°; S2-C5-C6-O7 -86°; C5-C6-N8-C9 -115°	0.00
2	C1-S2-C5-C6 -71°; S2-C5-C6-O7 72°; C5-C6-N8-C9 -153°	3.07
3	C1-S2-C5-C6 171°; S2-C5-C6-O7 97°; C5-C6-N8-C9 114°	3.29

**C[S@@](=O)/C=N/C(=O)CC(F)(F)F**

conformer	shape	ΔE (kcal/mol)
1	C1-S2-C4-N5 74°; C4-N5-C6-O7 -61°; N5-C6-C8-C9 -57°; C6-C8-C9-F10 -167°	0.00
2	C1-S2-C4-N5 60°; C4-N5-C6-O7 67°; N5-C6-C8-C9 63°; C6-C8-C9-F10 48°	0.47
3	C1-S2-C4-N5 67°; C4-N5-C6-O7 50°; N5-C6-C8-C9 178°; C6-C8-C9-F10 -60°	0.71
4	C1-S2-C4-N5 60°; C4-N5-C6-O7 49°; N5-C6-C8-C9 176°; C6-C8-C9-F10 63°	0.73

**C[S@@](=O)/C=N/C(=O)C[C@@H]1CO1**

conformer	shape	ΔE (kcal/mol)
1	C1-S2-C4-N5 58°; C4-N5-C6-O7 81°; N5-C6-C8-C9 103°; C6-C8-C9-C10 39°	0.00
2	C1-S2-C4-N5 57°; C4-N5-C6-O7 72°; N5-C6-C8-C9 38°; C6-C8-C9-C10 127°	0.74
3	C1-S2-C4-N5 62°; C4-N5-C6-O7 51°; N5-C6-C8-C9 178°; C6-C8-C9-C10 -97°	1.06